Calculated bond strengths (gas phase, 298.15 K, some bonds left out, from a machine-learned potential, ±0.5 kcal/mol):

**COC(=O)CC(=O)C=CS**

bond	radicals formed	bond dissociation enthalpy (kcal/mol)
C-C	[CH2]C(=O)OC + O=[C]C=CS	79.6
S-H	COC(=O)CC(=O)C=C[S] + hydrogen atom, [H]	81.3
C-C	CO[C]=O + [CH2]C(=O)C=CS	85.4
C-O	methyl radical, [CH3] + [O]C(=O)CC(=O)C=CS	88.6
C-S	[CH]=CC(=O)CC(=O)OC + sulfanyl radical, [SH]	89.7
C-H	COC(=O)[CH]C(=O)C=CS + hydrogen atom, [H]	92.3
C-H	[CH2]OC(=O)CC(=O)C=CS + hydrogen atom, [H]	99.8
C-C	COC(=O)C[C]=O + [CH]=CS	100.1
C-O	methoxy radical, C[O] + O=[C]CC(=O)C=CS	100.4
C-H	COC(=O)CC(=O)C=[C]S + hydrogen atom, [H]	106.6
C-H	COC(=O)CC(=O)[C]=CS + hydrogen atom, [H]	111.1

**N#Cc1cc(F)c(O)o1**

bond	radicals formed	bond dissociation enthalpy (kcal/mol)
O-H	N#Cc1cc(F)c([O])o1 + hydrogen atom, [H]	66.5
C-O	N#Cc1cc(F)[c]o1 + hydroxyl radical, [OH]	119.0
C-H	N#Cc1[c]c(F)c(O)o1 + hydrogen atom, [H]	122.3
C-F	N#Cc1c[c]c(O)o1 + fluorine atom, [F]	125.7
C-C	[C]#N + Oc1o[c]cc1F	138.6

**CC(=O)OC(O)=CC(=O)CCCO**

bond	radicals formed	bond dissociation enthalpy (kcal/mol)
C-O	acetyl radical, C[C]=O + [O]C(O)=CC(=O)CCCO	68.8
C-C	[CH2]C(=O)C=C(O)OC(C)=O + [CH2]CO	85.1
C-C	[CH2]CC(=O)C=C(O)OC(C)=O + [CH2]O	88.0
O-H	CC(=O)OC([O])=CC(=O)CCCO + hydrogen atom, [H]	88.3
C-H	CC(=O)OC(O)=CC(=O)[CH]CCO + hydrogen atom, [H]	91.1
C-C	CC(=O)OC(O)=C[C]=O + [CH2]CCO	91.7
C-C	methyl radical, [CH3] + O=[C]OC(O)=CC(=O)CCCO	93.7
C-H	CC(=O)OC(O)=CC(=O)CC[CH]O + hydrogen atom, [H]	93.9
C-O	[CH2]CCC(=O)C=C(O)OC(C)=O + hydroxyl radical, [OH]	95.8
C-H	[CH2]C(=O)OC(O)=CC(=O)CCCO + hydrogen atom, [H]	98.2
C-H	CC(=O)OC(O)=CC(=O)C[CH]CO + hydrogen atom, [H]	98.9
O-H	CC(=O)OC(O)=CC(=O)CCC[O] + hydrogen atom, [H]	105.5
C-C	[CH]=C(O)OC(C)=O + O=[C]CCCO	112.0
C-H	CC(=O)OC(O)=[C]C(=O)CCCO + hydrogen atom, [H]	116.6
C-O	CC(=O)O[C]=CC(=O)CCCO + hydroxyl radical, [OH]	123.2

**FCN1C=CC=CC1**

bond	radicals formed	bond dissociation enthalpy (kcal/mol)
C-N	[CH2]F + C1=CC[N]C=C1	66.8
C-H	FCN1[CH]C=CC=C1 + hydrogen atom, [H]	67.6
C-H	F[CH]N1C=CC=CC1 + hydrogen atom, [H]	95.0
C-F	fluorine atom, [F] + [CH2]N1C=CC=CC1	105.6
C-H	FCN1[C]=CC=CC1 + hydrogen atom, [H]	108.2
C-H	FCN1C=C[C]=CC1 + hydrogen atom, [H]	111.2
C-H	FCN1C=CC=[C]C1 + hydrogen atom, [H]	111.4
C-H	FCN1C=[C]C=CC1 + hydrogen atom, [H]	114.8